Computed positions (Å), a relaxed molecule. Atoms in no particular order

28
C10H11BF3NO2
H -2.64 -1.54 1.05
H 1.49 2.81 1.10
O -1.23 -1.46 3.59
B -0.85 -1.66 2.30
C -1.71 -0.97 1.15
H 0.06 -0.23 -2.52
H -0.66 -1.93 4.20
O 0.22 -2.45 2.05
H -2.92 -2.72 -0.80
C 2.50 3.53 -1.30
C 1.62 2.36 -0.99
C -1.87 -3.02 -0.81
H -1.66 -3.52 0.14
C 0.31 1.09 0.58
F 3.26 3.88 -0.25
F 1.78 4.61 -1.64
N -1.01 -1.87 -1.03
C 1.22 1.50 -2.02
C 1.17 2.15 0.31
C 0.38 0.44 -1.74
F 3.33 3.28 -2.32
H 1.58 1.67 -3.02
H -2.00 0.03 1.48
H 0.44 -2.52 1.11
H -0.03 0.95 1.59
C -0.09 0.23 -0.44
H -1.72 -3.73 -1.61
C -0.98 -0.93 -0.16

Bonds of each atom but hydrogen, with their lengths:
O3: B4 1.36, H7 0.96
B4: O3 1.36, C5 1.59, O8 1.35
C5: H1 1.10, B4 1.59, H23 1.09, C28 1.50
O8: B4 1.35, H24 0.97
C10: C11 1.50, F15 1.34, F16 1.34, F21 1.34
C11: C10 1.50, C18 1.40, C19 1.39
C12: H9 1.09, H13 1.09, N17 1.45, H27 1.08
C14: C19 1.39, H25 1.07, C26 1.39
F15: C10 1.34
F16: C10 1.34
N17: C12 1.45, C28 1.28
C18: C11 1.40, C20 1.38, H22 1.08
C19: H2 1.08, C11 1.39, C14 1.39
C20: H6 1.08, C18 1.38, C26 1.40
F21: C10 1.34
C26: C14 1.39, C20 1.40, C28 1.49
C28: C5 1.50, N17 1.28, C26 1.49

Double bond: N17=C28
Aromatic bonds: C11:C18, C11:C19, C14:C19, C14:C26, C18:C20, C20:C26

SMILES: C/N=C(\CB(O)O)c1ccc(C(F)(F)F)cc1

Atoms in the order of the SMILES: C12, N17, C28, C5, B4, O8, O3, C26, C14, C19, C11, C10, F21, F16, F15, C18, C20